Relaxed molecules, calculated positions (Å). Atoms in the order of the SMILES, hydrogens last

C=C(CO/C=C\F)OC(C)=O

atom x y z
C1 -0.967 -1.670 -0.170
C2 0.135 -0.965 0.032
C3 0.906 -0.197 -1.001
O4 0.164 -0.002 -2.186
C5 -0.826 0.924 -2.056
C6 -1.678 1.188 -3.039
F7 -1.623 0.545 -4.215
O8 0.739 -0.953 1.294
C9 0.595 0.200 2.003
C10 1.309 0.104 3.314
O11 -0.025 1.145 1.599
H12 -1.441 -2.194 0.646
H13 -1.395 -1.719 -1.158
H14 1.218 0.762 -0.582
H15 1.796 -0.755 -1.286
H16 -0.908 1.449 -1.113
H17 -2.460 1.924 -2.967
H18 0.937 -0.752 3.872
H19 2.372 -0.053 3.138
H20 1.154 1.018 3.875

C=C(Cl)CO/C=C\C(C)C

atom x y z
C1 -1.087 0.940 -2.582
C2 -1.996 -0.020 -2.485
Cl3 -3.046 -0.419 -3.808
C4 -2.262 -0.871 -1.275
O5 -1.375 -0.595 -0.217
C6 -0.138 -1.170 -0.348
C7 0.904 -0.777 0.378
C8 0.896 0.339 1.380
C9 1.109 -0.211 2.790
C10 1.973 1.366 1.040
H11 -0.456 1.155 -1.732
H12 -0.966 1.508 -3.491
H13 -3.266 -0.670 -0.907
H14 -2.214 -1.927 -1.559
H15 -0.080 -1.980 -1.067
H16 1.829 -1.322 0.238
H17 -0.080 0.825 1.340
H18 1.128 0.599 3.520
H19 0.316 -0.905 3.064
H20 2.060 -0.741 2.852
H21 1.968 2.184 1.760
H22 2.961 0.905 1.064
H23 1.822 1.785 0.045